# Computed bond strengths (isolated molecules, 298.15 K, ±1.8 kJ/mol)

## CC(=O)SCS

bond: radicals formed; bond dissociation enthalpy (kJ/mol)
C-H: [CH2]C(=O)SCS + [H]; 406
C-H: CC(=O)S[CH]S + [H]; 384
S-H: CC(=O)SC[S] + [H]; 369
C-C: [CH3] + O=[C]SCS; 354
C-S: C[C]=O + [S]CS; 316
C-S: CC(=O)[S] + [CH2]S; 296
C-S: [CH2]SC(C)=O + [SH]; 286

## CC(=O)SC[N+](=O)[O-]

C-H: [CH2]C(=O)SC[N+](=O)[O-] + [H]; 408
C-H: CC(=O)S[CH][N+](=O)[O-] + [H]; 402
C-C: [CH3] + O=[C]SC[N+](=O)[O-]; 358
C-S: C[C]=O + O=[N+]([O-])C[S]; 316
C-S: CC(=O)[S] + [CH2][N+](=O)[O-]; 310
C-N: [CH2]SC(C)=O + O=[N+][O-]; 216